## Calculated conformers of C#CCOC(=O)[C@@H](N)C(=O)O (isolated molecules, atoms numbered as in the SMILES, hydrogens last, ±0.4 kJ/mol)

conformer	shape	relative energy (kJ/mol)
1	C2-C3-O4-C5 83°; C3-O4-C5-O6 -3°; O4-C5-C7-N8 152°; C5-C7-N8-H16 28°; C5-C7-C9-O10 41°; hydrogen bond O11-H···N8 1.90 Å	0.0
2	C2-C3-O4-C5 177°; C3-O4-C5-O6 -6°; O4-C5-C7-N8 152°; C5-C7-N8-H16 -91°; C5-C7-C9-O10 40°; hydrogen bond O11-H···N8 1.90 Å	1.2
3	C2-C3-O4-C5 -78°; C3-O4-C5-O6 -6°; O4-C5-C7-N8 154°; C5-C7-N8-H16 -95°; C5-C7-C9-O10 46°; hydrogen bond O11-H···N8 1.88 Å	3.0
4	C2-C3-O4-C5 179°; C3-O4-C5-O6 -2°; O4-C5-C7-N8 138°; C5-C7-N8-H16 44°; C5-C7-C9-O10 -136°	5.7

18
C#CCOC(=O)[C@@H](N)C(=O)O conformer 1, 0.0 kJ/mol
C 3.14 -2.17 1.00
C 2.49 -1.75 0.08
C 1.70 -1.26 -1.04
O 0.34 -0.99 -0.65
C 0.15 0.20 -0.08
O 1.01 1.01 0.16
C -1.31 0.45 0.23
N -1.50 1.34 1.36
C -2.00 1.03 -1.02
O -1.77 0.63 -2.13
O -2.87 1.99 -0.74
H 3.72 -2.54 1.81
H 2.14 -0.36 -1.46
H 1.61 -2.02 -1.82
H -1.80 -0.51 0.42
H -0.70 1.97 1.42
H -1.55 0.83 2.23
H -2.80 2.13 0.22

18
C#CCOC(=O)[C@@H](N)C(=O)O conformer 2, 1.2 kJ/mol
C 1.58 -2.97 2.77
C 1.62 -2.14 1.90
C 1.71 -1.14 0.85
O 0.41 -0.53 0.69
C 0.38 0.44 -0.21
O 1.34 0.88 -0.79
C -1.03 0.96 -0.44
N -1.05 2.36 -0.85
C -1.69 0.08 -1.52
O -1.56 -1.11 -1.56
O -2.45 0.77 -2.36
H 1.54 -3.70 3.54
H 2.44 -0.38 1.09
H 1.99 -1.60 -0.10
H -1.61 0.82 0.47
H -1.13 2.97 -0.05
H -0.18 2.57 -1.32
H -2.32 1.71 -2.12

18
C#CCOC(=O)[C@@H](N)C(=O)O conformer 3, 3.0 kJ/mol
C -2.24 -2.71 -0.86
C -1.21 -2.57 -0.26
C 0.04 -2.39 0.47
O 0.20 -1.02 0.91
C 0.60 -0.18 -0.03
O 0.94 -0.48 -1.15
C 0.61 1.26 0.46
N 1.57 2.08 -0.27
C -0.81 1.84 0.30
O -1.80 1.25 0.64
O -0.82 3.07 -0.21
H -3.15 -2.83 -1.39
H 0.89 -2.67 -0.14
H 0.03 -2.97 1.39
H 0.82 1.27 1.52
H 2.45 2.13 0.22
H 1.75 1.65 -1.17
H 0.12 3.27 -0.41

18
C#CCOC(=O)[C@@H](N)C(=O)O conformer 4, 5.7 kJ/mol
C 2.71 -1.08 -3.14
C 2.18 -0.35 -2.34
C 1.56 0.57 -1.40
O 0.78 -0.21 -0.47
C 0.17 0.53 0.46
O 0.27 1.72 0.56
C -0.69 -0.32 1.38
N -0.51 0.15 2.74
C -2.14 -0.28 0.91
O -3.08 -0.13 1.64
O -2.24 -0.47 -0.42
H 3.18 -1.73 -3.83
H 2.30 1.14 -0.86
H 0.90 1.27 -1.92
H -0.36 -1.35 1.29
H -0.55 1.16 2.73
H -1.29 -0.16 3.30
H -3.19 -0.46 -0.63